Tautomeric equilibria (computed, gas phase, 298.15 K, machine-learned potential, ±0.02 eV)

tautomer A,tautomer B,ΔH (A to B) (eV),ΔG (A to B) (eV)
N#CCC(=O)CCc1ccccc1,N#CC=C(O)CCc1ccccc1,0.127,0.139
N#CCC(=O)CCc1ccccc1,N#CCC(O)=CCc1ccccc1,0.385,0.388
Nc1cccc(F)c1C=NO,NC1=CCC=C(F)C1=C=NO,2.070,2.019
Nc1cccc(F)c1C=NO,Nc1cccc(F)c1CN=O,0.826,0.826
Nc1cccc(F)c1C=NO,N=C1CCC=C(F)C1=CN=O,2.062,2.049
Nc1cccc(F)c1C=NO,NC1=CCC=C(F)C1=CN=O,1.805,1.801
CCOC(=O)C(N)C1CC1,CCOC(O)C(N)=C1CC1,1.369,1.361
CCOC(=O)C(N)C1CC1,CCOC(O)=C(N)C1CC1,1.100,1.098
CCOC(=O)C(N)C1CC1,CCOC(O)C(=N)C1CC1,0.814,0.826
CCC1CC(N)C(=O)O1,CCC1CC(=N)C(O)O1,0.903,0.898
CCC1CC(N)C(=O)O1,CCC1C=C(N)C(O)O1,0.864,0.861
CCC1CC(N)C(=O)O1,CCC1CC(N)=C(O)O1,1.087,1.053